Computed positions (pm), displacements from the relaxed shape (pm), forces (nN, ±0.014) and work on the way back, half of force times distance (zJ), a distorted molecule. Atoms in the order of the SMILES, hydrogens last

CSc1ccc(-c2ccc(N)cc2)cc1

{"atoms": ["C", "S", "C", "C", "C", "C", "C", "C", "C", "C", "N", "C", "C", "C", "C", "H", "H", "H", "H", "H", "H", "H", "H", "H", "H", "H", "H", "H"],
 "positions": [[-422.1, -334.7, -8.5], [-294.0, -373.9, 104.8], [-196.2, -229.5, 61.9], [-63.6, -234.6, 154.7], [16.2, -129.6, 129.4], [1.7, -17.3, 19.1], [93.7, 83.6, 2.1], [56.3, 208.5, -27.3], [149.5, 303.8, -62.8], [282.6, 305.3, -38.6], [374.0, 390.2, -60.5], [323.8, 157.8, 10.2], [232.4, 57.1, 19.7], [-121.2, -43.3, -62.1], [-195.0, -143.2, -45.7], [-467.6, -252.4, 4.9], [-388.8, -347.2, -106.6], [-507.8, -415.6, -1.3], [-52.3, -295.0, 221.7], [110.4, -116.3, 184.5], [-49.6, 227.9, -46.0], [120.2, 396.6, -74.7], [347.8, 462.8, -122.9], [475.3, 362.0, -83.8], [422.8, 142.7, 8.1], [248.8, -29.3, 56.1], [-115.9, 28.3, -133.1], [-287.0, -138.6, -106.4]],
 "displacements": [[11.1, 7.0, 6.7], [6.5, -6.7, 2.0], [-6.0, 5.7, -4.5], [13.6, -10.9, 6.7], [1.3, -7.0, 2.8], [3.8, 12.1, -4.5], [-2.1, 4.6, 0.1], [1.7, 1.6, 9.2], [3.5, -5.5, -6.4], [0.0, 18.4, 0.3], [-0.3, -1.1, -7.5], [-0.9, -1.8, 10.4], [-0.3, -0.7, 0.0], [-6.3, -1.2, -4.8], [13.2, 0.1, -8.9], [11.6, -8.3, 6.9], [9.5, 6.3, 11.0], [-1.1, 3.1, -7.6], [10.4, -1.3, -7.5], [10.2, -2.2, -8.3], [1.3, 0.4, 2.5], [9.0, -11.2, 10.0], [4.0, -2.1, -8.4], [7.6, 0.6, -8.2], [-7.6, 2.4, -5.7], [-19.4, 11.3, 8.8], [13.8, 1.4, 6.2], [6.6, 11.3, -3.9]],
 "forces": [[-0.877, -13.116, -0.567], [0.676, 2.658, -0.88], [7.356, -4.246, 5.834], [-8.868, 13.001, -17.035], [3.999, 5.726, -3.096], [-8.25, -11.639, 3.501], [3.259, 0.394, 0.756], [-1.816, 1.102, -2.5], [1.512, -0.344, 1.888], [-2.673, -17.803, 3.722], [9.493, 5.857, -2.553], [-5.22, 6.05, -2.878], [-2.812, 10.473, -2.42], [16.103, 9.978, 4.702], [-12.36, -9.048, 1.29], [-4.537, 10.001, 1.919], [1.068, 0.169, -2.547], [2.713, 2.105, 0.217], [1.82, -10.883, 11.74], [-0.747, -0.402, 0.201], [0.559, 0.36, 0.483], [-3.875, 7.308, -2.246], [-0.232, 1.389, -0.474], [-4.026, 0.325, 1.381], [5.72, -1.281, 0.847], [3.318, -9.858, 3.22], [-1.952, 2.756, -4.563], [0.648, -1.035, 0.055]],
 "work": [[53.0], [8.0], [47.0], [188.0], [22.0], [94.0], [2.0], [12.0], [2.0], [163.0], [-5.0], [18.0], [3.0], [68.0], [88.0], [61.0], [8.0], [-1.0], [27.0], [4.0], [-1.0], [70.0], [0.0], [21.0], [26.0], [74.0], [26.0], [4.0]]}

Sum of the work: 1083 zJ. Energy above the relaxed shape: 1098 zJ